**Conformers (computed, isolated molecules, atoms numbered as in the SMILES, hydrogens last, from a machine-learned potential, ±0.1 kcal/mol)**

Cc1ccc(C(=O)C(=O)C(C)C)cc1

conformer: shape | relative energy (kcal/mol)
1: C4-C5-C6-O7 -175°; C5-C6-C8-O9 45°; C6-C8-C10-C11 -170° | 0.00
2: C4-C5-C6-O7 0°; C5-C6-C8-O9 48°; C6-C8-C10-C11 -170° | 0.01
3: C4-C5-C6-O7 -7°; C5-C6-C8-O9 -35°; C6-C8-C10-C11 92° | 0.93
4: C4-C5-C6-O7 -6°; C5-C6-C8-O9 -37°; C6-C8-C10-C11 -148° | 0.96
5: C4-C5-C6-O7 -179°; C5-C6-C8-O9 58°; C6-C8-C10-C11 40° | 1.60

Cc1ccc(C(=O)C(=O)C(F)(F)F)cc1

1: C4-C5-C6-O7 5°; C5-C6-C8-O9 42°; C6-C8-C10-F11 42° | 0.00
2: C4-C5-C6-O7 1°; C5-C6-C8-O9 73°; C6-C8-C10-F11 -141° | 1.25